Enthalpies of homolysis of CP(C)C1CCC2(CCc3ccncc3)CCNCC12 (calculated, isolated molecules, 298.15 K, ±3 kJ/mol)

bond: radicals formed | enthalpy of homolysis (kJ/mol)
C-H: CP(C)C1CCC2(CCc3[c]cncc3)CCNCC12 + [H] (hydrogen atom) | 472
C-H: CP(C)C1CCC2(CCc3c[c]ncc3)CCNCC12 + [H] (hydrogen atom) | 448
C-C: [CH2]CC12CCNCC1C(P(C)C)CC2 + [c]1ccncc1 | 428
C-H: [CH2]P(C)C1CCC2(CCc3ccncc3)CCNCC12 + [H] (hydrogen atom) | 410
C-H: CP(C)C1CCC2(CCc3ccncc3)[CH]CNCC12 + [H] (hydrogen atom) | 410
C-H: CP(C)C1CCC2([CH]Cc3ccncc3)CCNCC12 + [H] (hydrogen atom) | 408
C-H: CP(C)C1C[CH]C2(CCc3ccncc3)CCNCC12 + [H] (hydrogen atom) | 408
N-H: CP(C)C1CCC2(CCc3ccncc3)CC[N]CC12 + [H] (hydrogen atom) | 399
C-H: CP(C)C1CCC2(CCc3ccncc3)CCNC[C]12 + [H] (hydrogen atom) | 398
C-H: CP(C)C1[CH]CC2(CCc3ccncc3)CCNCC12 + [H] (hydrogen atom) | 397
C-H: CP(C)C1CCC2(CCc3ccncc3)C[CH]NCC12 + [H] (hydrogen atom) | 385
C-H: CP(C)[C]1CCC2(CCc3ccncc3)CCNCC12 + [H] (hydrogen atom) | 382
C-H: CP(C)C1CCC2(C[CH]c3ccncc3)CCNCC12 + [H] (hydrogen atom) | 381
C-H: CP(C)C1CCC2(CCc3ccncc3)CCN[CH]C12 + [H] (hydrogen atom) | 379
C-C: CP(C)C1CC[C]2CCNCC21 + [CH2]Cc1ccncc1 | 355
C-C: [CH2]C12CCNCC1C(P(C)C)CC2 + [CH2]c1ccncc1 | 320
C-P: [CH3] (methyl radical) + C[P]C1CCC2(CCc3ccncc3)CCNCC12 | 309
C-P: C[P]C + [CH]1CCC2(CCc3ccncc3)CCNCC12 | 294